Computed tautomers (gas phase, 298.15 K, machine-learned potential, ±1.5 kJ/mol)

| tautomer A | tautomer B | ΔH (A to B) (kJ/mol) | ΔG (A to B) (kJ/mol) |
| --- | --- | --- | --- |
| CC(=O)CCN=C=O | CC(O)=CCN=C=O | 45.9 | 47.5 |
| CC(=O)CCN=C=O | C=C(O)CCN=C=O | 46.4 | 49.1 |